## Electron affinities of radicals, computed (gas phase, 298.15 K, ±2 kJ/mol)

radical: anion; electron affinity (kJ/mol)
[NH]CCCc1ccco1: [NH-]CCCc1ccco1; 84